Calculated torsional profiles (gas phase, the rest relaxed at each angle, atoms numbered as in the SMILES, hydrogens last, machine-learned potential, ±0.4 kJ/mol):

**c1ccc(-c2cc(C3CC3)[nH]n2)cc1**

C6-C7-C8-C9 angle (degrees),relative energy (kJ/mol)
-120,0.4
-60,0.5
0,0.4
60,0.5
120,0.4
180,3.5

**ON1CC1**

H5-O1-N2-C3 angle (degrees),relative energy (kJ/mol)
-120,0.5
-60,12.7
0,23.1
60,12.7
120,0.5
180,0.8